Enthalpies of isomers, computed (isolated molecules, 298.15 K, from a machine-learned potential, ±0.01 eV)

**C9H12N2**

isomer: enthalpy above the lowest of these (eV)
NC/C=C/c1cccc(N)c1: 0.000
NC/C=C\c1cccc(N)c1: 0.093

**C8H21NO2Si**

CN(C)C[C@@H](O)[C@@H](O)[Si](C)(C)C: 0.000
CN(C)C[C@@H](O)[C@H](O)[Si](C)(C)C: 0.009

**C11H18O3S**

C[C@@H]1CC[C@@H](C=O)[C@@H]2C[C@@H]2[C@H]1S(C)(=O)=O: 0.000
C[C@@H]1CC[C@H](C=O)[C@@H]2C[C@H]2[C@H]1S(C)(=O)=O: 0.406
C[C@@H]1CC[C@@H](C=O)[C@H]2C[C@@H]2[C@H]1S(C)(=O)=O: 0.409
C[C@@H]1CC[C@H](C=O)[C@@H]2C[C@H]2[C@@H]1S(C)(=O)=O: 0.480

**C12H14FN**

C=C/C=C/N(C)Cc1ccc(F)cc1: 0.000
C=C/C=C\N(C)Cc1ccc(F)cc1: 0.190